# Reaction enthalpies from bond strengths, computed (isolated molecules, 298.15 K, bond dissociation enthalpies in kcal/mol, ±0.5 kcal/mol)

C1CC2CNC2C1 + chloromethane, CCl -> methane, C + ClC12CCCC1CN2; broken H-C in C1CC2CNC2C1 98.5, C-Cl in chloromethane, CCl 83.6; formed H-C in methane, C 104.7, C-Cl in ClC12CCCC1CN2 88.8; ΔH 182.1 - 193.5 = -11.4 kcal/mol